Isomers, computed (isolated molecules, 298.15 K)

**C6H11FN4O5 (±1.1 kJ/mol)**

isomer                                              ΔH relative to the lowest isomer listed (kJ/mol)
NC(=O)N(N)[C@@H]1CC[C@H]([N+](=O)[O-])O[C@@]1(O)F   13.2
NC(=O)N(N)[C@@H]1CC[C@H]([N+](=O)[O-])O[C@]1(O)F    7.8
NC(=O)N(N)[C@@H]1CC[C@@H]([N+](=O)[O-])O[C@]1(O)F   5.3
NC(=O)N(N)[C@@H]1CC[C@@H]([N+](=O)[O-])O[C@@]1(O)F  0.0

**C8H14F2O2 (±0.9 kJ/mol)**

isomer                             ΔH relative to the lowest isomer listed (kJ/mol)
CCO[C@@H]1C[C@@H](O)C[C@@H]1C(F)F  4.9
CCO[C@@H]1C[C@@H](O)C[C@H]1C(F)F   3.1
CCO[C@@H]1C[C@H](O)C[C@H]1C(F)F    1.3
CCO[C@@H]1C[C@H](O)C[C@@H]1C(F)F   0.0

**C9H16O2Si (±2 kJ/mol)**

isomer                             ΔH relative to the lowest isomer listed (kJ/mol)
C[Si](C)(C)CC(=O)/C=C/[C@@H]1CO1   127.5
C=CCOC(=O)/C=C/[Si](C)(C)C         58.1
CC(=O)[C@@H](C=O)/C=C/[Si](C)(C)C  54.0
C[Si](C)(C)/C=C/C=C/CC(=O)O        0.0

**C14H11N5O (±1.3 kJ/mol)**

isomer                           ΔH relative to the lowest isomer listed (kJ/mol)
ONc1cc(/C=N\c2cccnc2)cc2cncnc12  20.8
ONc1cc(/C=N/c2cccnc2)cc2cncnc12  0.0

**C11H15NO (±1 kJ/mol)**

isomer                                  ΔH relative to the lowest isomer listed (kJ/mol)
C#C[C@@H]1O[C@@]23CC[C@H]2CNCC[C@H]13   165.1
C#C[C@@H]1O[C@]23CC[C@@H]2CNCC[C@@H]13  164.5
C#C[C@@H]1O[C@@]23CC[C@@H]2CNCC[C@H]13  10.5
C#C[C@@H]1O[C@@]23CC[C@H]2CNCC[C@@H]13  0.0

**C3H2O2 (±1 kJ/mol)**

isomer                        ΔH relative to the lowest isomer listed (kJ/mol)
carboxyacetylene (C#CC(=O)O)  47.4
O=C=CC=O                      0.0

**C13H23NOS (±3 kJ/mol)**

isomer                                          ΔH relative to the lowest isomer listed (kJ/mol)
C1CSCC[C@@H]2NCOC[C@@H]3CC[C@H]3[C@H]2C1        153.6
C1C[C@@H]2CCOC[C@H]2C[C@@H]2NCSC[C@H]2C1        48.5
NC(=O)[C@@H]1CC[C@@H](CCC[C@H]2C[C@@H](S)C2)C1  0.0

**C5H8O3S2 (±0.8 kJ/mol)**

isomer                       ΔH relative to the lowest isomer listed (kJ/mol)
CS(=O)(=O)[C@@H](C=O)/C=C/S  5.2
CS(=O)(=O)[C@@H](C=O)/C=C\S  0.0